**Geometry (calculated, gas phase, Å, at the energy minimum)**

13
C3H7BO2
O -0.41 1.31 2.27
B -0.61 -0.80 -1.99
C 0.32 0.77 1.49
H -0.54 1.54 -0.27
H 1.43 0.12 2.84
O 1.42 0.08 1.88
C 0.14 0.74 -0.00
H 0.26 -1.42 -0.15
C -0.41 -0.61 -0.46
H 1.11 0.92 -0.48
H -1.35 -0.84 0.05
H -0.22 0.01 -2.78
H -1.13 -1.79 -2.40

Structure: BCCC(=O)O